# Electron affinities of radicals (calculated, gas phase, 298.15 K, ±1.9 kJ/mol)

radical,anion,electron affinity (kJ/mol)
[NH]Nc1csnn1,[NH-]Nc1csnn1,85.8
C1[N]CC2CCC2O1,C1[N-]CC2CCC2O1,123.7
N[N]c1csnn1,N[N-]c1csnn1,150.1
[CH2]S(=O)C1=NNCC1,[CH2-]S(=O)C1=NNCC1,191.5
CS(=O)C1=N[N]CC1,CS(=O)C1=N[N-]CC1,192.3
[C]#Cc1ccncc1,[C-]#Cc1ccncc1,346.3